# Enthalpies of homolysis (calculated, isolated molecules, 298.15 K, some bonds left out, ±0.02 eV)

## CC(=O)c1[nH]cnc1F

bond: radicals formed, enthalpy of homolysis (eV)
C-C: [CH3] (methyl radical) + O=[C]c1[nH]cnc1F, 3.856
C-H: [CH2]C(=O)c1[nH]cnc1F + [H] (hydrogen atom), 4.175
N-H: CC(=O)C1=C(F)N=C[N]1 + [H] (hydrogen atom), 4.250
C-C: C[C]=O (acetyl radical) + Fc1[c][nH]cn1, 4.890
C-H: CC(=O)c1[nH][c]nc1F + [H] (hydrogen atom), 5.123
C-F: CC(=O)c1[c]nc[nH]1 + [F] (fluorine atom), 5.615

## CC(=O)c1[nH]ncc1NNC(C(O)F)[N+](=O)[O-]

N-N: CC(=O)c1[nH]ncc1[NH] + [NH]C(C(O)F)[N+](=O)[O-], 2.300
C-N: CC(=O)c1[nH]ncc1N[NH] + O=[N+]([O-])[CH]C(O)F, 3.019
N-H: CC(=O)c1[nH]ncc1[N]NC(C(O)F)[N+](=O)[O-] + [H] (hydrogen atom), 3.317
C-C: CC(=O)c1[nH]ncc1NN[CH][N+](=O)[O-] + O[CH]F, 3.479
N-H: CC(=O)c1[nH]ncc1N[N]C(C(O)F)[N+](=O)[O-] + [H] (hydrogen atom), 3.553
C-C: [CH3] (methyl radical) + O=[C]c1[nH]ncc1NNC(C(O)F)[N+](=O)[O-], 3.761
C-N: CC(=O)c1[c]cn[nH]1 + [NH]NC(C(O)F)[N+](=O)[O-], 3.956
C-H: CC(=O)c1[nH]ncc1NN[C](C(O)F)[N+](=O)[O-] + [H] (hydrogen atom), 3.961
N-H: CC(=O)C1=C(NNC(C(O)F)[N+](=O)[O-])C=N[N]1 + [H] (hydrogen atom), 3.988
C-H: [CH2]C(=O)c1[nH]ncc1NNC(C(O)F)[N+](=O)[O-] + [H] (hydrogen atom), 4.209
C-H: CC(=O)c1[nH]ncc1NNC([C](O)F)[N+](=O)[O-] + [H] (hydrogen atom), 4.488
C-O: CC(=O)c1[nH]ncc1NNC([CH]F)[N+](=O)[O-] + [OH] (hydroxyl radical), 4.581
O-H: CC(=O)c1[nH]ncc1NNC(C([O])F)[N+](=O)[O-] + [H] (hydrogen atom), 4.614
C-C: C[C]=O (acetyl radical) + O=[N+]([O-])C(NNc1[c][nH]nc1)C(O)F, 4.736
C-F: CC(=O)c1[nH]ncc1NNC([CH]O)[N+](=O)[O-] + [F] (fluorine atom), 5.016
C-H: CC(=O)c1[nH]n[c]c1NNC(C(O)F)[N+](=O)[O-] + [H] (hydrogen atom), 5.132